## Computed electron affinities of radicals (isolated molecules, 298.15 K, from a machine-learned potential, ±0.6 kcal/mol)

radical: anion, electron affinity (kcal/mol)
- COC(=O)[C]1CCCC1C(=O)OC: COC(=O)[C-]1CCCC1C(=O)OC, 37.8
- C=COC([CH]C#N)C=Cc1ccc(N)cc1: C=COC(C=Cc1ccc(N)cc1)[CH-]C#N, 49.7
- C=COC(C=Cc1ccc([NH])cc1)CC#N: C=COC(C=Cc1ccc([NH-])cc1)CC#N, 51.6
- C=CC1=C[N]c2cc(CC)ccc21: C=Cc1c[n-]c2cc(CC)ccc12, 55.5
- C[N]c1ncncc1[N+](=O)[O-]: C[N-]c1ncncc1[N+](=O)[O-], 75.7
- [O]C(=O)c1ccc(-c2ccccc2)cc1: O=C([O-])c1ccc(-c2ccccc2)cc1, 84.6